# Acidities (computed, gas phase, 298.15 K, machine-learned potential, ±2 kJ/mol)

## COC1CC(S(C)(=O)=O)CCC1=O

| ion formed | atom | deprotonation enthalpy (kJ/mol) |
| --- | --- | --- |
| COC1CC(S(C)(=O)=O)C[CH-]C1=O | C | 1480.1 |
| CO[C-]1CC(S(C)(=O)=O)CCC1=O | C | 1488.6 |
| [CH2-]S(=O)(=O)C1CCC(=O)C(OC)C1 | C | 1498.3 |
| COC1C[C-](S(C)(=O)=O)CCC1=O | C | 1508.1 |

## CSC(CCc1ccc(S(C)(=O)=O)cc1)(C1CO1)N(C)C

| ion formed | atom | deprotonation enthalpy (kJ/mol) |
| --- | --- | --- |
| [CH2-]S(=O)(=O)c1ccc(CCC(SC)(C2CO2)N(C)C)cc1 | C | 1516.1 |

## CS(=O)C=CC=C=O

| ion formed | atom | deprotonation enthalpy (kJ/mol) |
| --- | --- | --- |
| [CH2-]S(=O)C=CC=C=O | C | 1549.0 |

## CC(=O)OC1NC1C(C)(C)C

| ion formed | atom | deprotonation enthalpy (kJ/mol) |
| --- | --- | --- |
| [CH2-]C(=O)OC1NC1C(C)(C)C | C | 1527.3 |
| CC(=O)OC1[N-]C1C(C)(C)C | N | 1531.1 |